Computed bond dissociation enthalpy by substituent (isolated molecules, 298.15 K, ±0.5 kcal/mol):

substituent: molecule, product, bond dissociation enthalpy (kcal/mol)
4-(trifluoromethyl)phenyl: FC(F)(F)O[SiH2]Cc1ccc(C(F)(F)F)cc1, FC(F)(F)O[SiH2] + [CH2]c1ccc(C(F)(F)F)cc1, 80.3
chloro: FC(F)(F)O[SiH2]CCl, FC(F)(F)O[SiH2] + [CH2]Cl, 87.8
chloromethyl: FC(F)(F)O[SiH2]CCCl, FC(F)(F)O[SiH2] + [CH2]CCl, 90.2
cyclobutyl: FC(F)(F)O[SiH2]CC1CCC1, FC(F)(F)O[SiH2] + [CH2]C1CCC1, 90.9
ethyl: CCC[SiH2]OC(F)(F)F, [CH2]CC + FC(F)(F)O[SiH2], 91.1
tert-butyl: CC(C)(C)C[SiH2]OC(F)(F)F, [CH2]C(C)(C)C + FC(F)(F)O[SiH2], 91.2
dihydroxyboryl: OB(O)C[SiH2]OC(F)(F)F, [CH2]B(O)O + FC(F)(F)O[SiH2], 92.9
H: C[SiH2]OC(F)(F)F, [CH3] + FC(F)(F)O[SiH2], 94.3

methylthio: CSCC(=O)OCC#N, CSCC([O])=O + [CH2]C#N, 73.8
ethynyl: C#CCC(=O)OCC#N, C#CCC([O])=O + [CH2]C#N, 76.3
tert-butyl: CC(C)(C)CC(=O)OCC#N, CC(C)(C)CC([O])=O + [CH2]C#N, 76.5
cyclopropyl: N#CCOC(=O)CC1CC1, [CH2]C#N + [O]C(=O)CC1CC1, 76.5
ethyl: CCCC(=O)OCC#N, CCCC([O])=O + [CH2]C#N, 76.6
methoxymethyl: COCCC(=O)OCC#N, COCCC([O])=O + [CH2]C#N, 77.0
methoxy: COCC(=O)OCC#N, COCC([O])=O + [CH2]C#N, 77.4
acetoxy: CC(=O)OCC(=O)OCC#N, CC(=O)OCC([O])=O + [CH2]C#N, 78.2

methylthio: C#Cc1ccc2nc(SC)[nH]c2c1, C#Cc1ccc2c(c1)[N]C(SC)=N2 + [H], 93.2
phenyl: C#Cc1ccc2nc(-c3ccccc3)[nH]c2c1, C#Cc1ccc2c(c1)[N]C(c1ccccc1)=N2 + [H], 94.8
chloro: C#Cc1ccc2nc(Cl)[nH]c2c1, C#Cc1ccc2c(c1)[N]C(Cl)=N2 + [H], 96.5
tert-butyl: C#Cc1ccc2nc(C(C)(C)C)[nH]c2c1, C#Cc1ccc2c(c1)[N]C(C(C)(C)C)=N2 + [H], 96.9
isopropyl: C#Cc1ccc2nc(C(C)C)[nH]c2c1, C#Cc1ccc2c(c1)[N]C(C(C)C)=N2 + [H], 97.2
acetoxy: C#Cc1ccc2nc(OC(C)=O)[nH]c2c1, C#Cc1ccc2c(c1)[N]C(OC(C)=O)=N2 + [H], 98.2
bromo: C#Cc1ccc2nc(Br)[nH]c2c1, C#Cc1ccc2c(c1)[N]C(Br)=N2 + [H], 98.9
carbamoyl: C#Cc1ccc2nc(C(N)=O)[nH]c2c1, C#Cc1ccc2c(c1)[N]C(C(N)=O)=N2 + [H], 107.4